Molecules in contact, calculated (gas phase, best geometry found, against the relaxed molecules far apart, machine-learned potential, ±0.1 kcal/mol):

pair: binding energy (kcal/mol)
- C with OC=O: 1.7
- C#C/C(C)=C/F with COC: 3.9
- c1cc[nH]c1 with CF: 4.2
- CC(C)C#[N+][O-] with O: 6.0
- N[C@@H]1COC1=O with ClC(Cl)Cl: 6.7
- CCN with Oc1ccccc1: 10.2